**Dissociation curves (calculated, gas phase, molecules kept rigid in the shapes that they have in contact, zero with the same shapes far apart, ±0.1 kcal/mol)**

O[C@@H](Cl)C1CC1 and acetamide, CC(N)=O, H···O

distance (Å)  energy (kcal/mol)
1.35          -6.1
1.55          -12.9
1.75          -14.4
1.95          -13.6
2.15          -12.0
2.45          -9.3
2.75          -7.0
3.25          -4.4
3.75          -2.8
4.75          -1.3
5.75          -0.7
7.75          -0.3

C=NCC(F)F and c1cnc[nH]1, N···H

distance (Å)  energy (kcal/mol)
1.61          -3.0
1.81          -6.9
2.01          -7.7
2.21          -7.2
2.41          -6.3
2.71          -4.8
3.01          -3.5
3.51          -2.1
4.01          -1.2
5.01          -0.5
6.01          -0.2
8.01          -0.1

c1cnc[nH]1 and glyoxal, O=CC=O, N···C

distance (Å)  energy (kcal/mol)
2.26          -4.7
2.46          -7.7
2.66          -8.5
2.86          -8.0
3.06          -7.1
3.36          -5.6
3.66          -4.3
4.16          -2.7
4.66          -1.7
5.66          -0.8
6.66          -0.4
8.66          -0.1

C#CS(C)(=O)=O and hydrogen bromide, Br, O···Br

distance (Å)  energy (kcal/mol)
2.98          -2.4
3.18          -4.9
3.38          -5.4
3.58          -5.1
3.78          -4.5
4.08          -3.4
4.38          -2.5
4.88          -1.5
5.38          -0.9
6.38          -0.3
7.38          -0.1
9.38          0.0

C=NCC#N and ammonia, N, C···N

distance (Å)  energy (kcal/mol)
2.74          -3.3
2.94          -4.7
3.14          -5.1
3.34          -4.9
3.54          -4.4
3.84          -3.7
4.14          -3.0
4.64          -2.2
5.14          -1.5
6.14          -0.8
7.14          -0.5
9.14          -0.2

O=CC[C@@H]1CO1 and thiophene, c1ccsc1, C···S

distance (Å)  energy (kcal/mol)
3.15          -2.7
3.35          -4.5
3.55          -4.9
3.75          -4.7
3.95          -4.2
4.25          -3.3
4.55          -2.5
5.05          -1.6
5.55          -1.0
6.55          -0.4
7.55          -0.2
9.55          -0.1